Reaction enthalpies from bond strengths, calculated (gas phase, 298.15 K, bond dissociation enthalpies in kcal/mol, ±0.6 kcal/mol):

CC(O)C(O)Oc1ccccc1 + ammonia (N) → CC(N)O + OCOc1ccccc1; broken C-C in CC(O)C(O)Oc1ccccc1 88.8, N-H in ammonia (N) 107.2; formed C-N in CC(N)O 88.4, C-H in OCOc1ccccc1 96.6; ΔH 196.0 - 185.0 = 11.0 kcal/mol